Calculated conformers of CN[C@]12CC[C@H]([Si](C)(C)C)[C@H]1[C@@H](Br)COC2 (gas phase, atoms numbered as in the SMILES, hydrogens last, ±0.1 kcal/mol)

conformer	shape	energy above the lowest (kcal/mol)
1	C1-N2-C3-C4 73°; C5-C6-Si7-C8 -53°; N2 on C3 axial; C4 on C3 equatorial; C6 on C11 axial; Br13 on C12 equatorial	0.00
2	C1-N2-C3-C4 -53°; C5-C6-Si7-C8 -172°; N2 on C3 axial; C4 on C3 equatorial; C6 on C11 axial; Br13 on C12 equatorial	0.18
3	C1-N2-C3-C4 73°; C5-C6-Si7-C8 7°; N2 on C3 axial; C4 on C3 equatorial; C6 on C11 axial; Br13 on C12 equatorial	1.09
4	C1-N2-C3-C4 -61°; C5-C6-Si7-C8 -52°; N2 on C3 axial; C4 on C3 equatorial; C6 on C11 axial; Br13 on C12 equatorial	1.27
5	C1-N2-C3-C4 -173°; C5-C6-Si7-C8 68°; N2 on C3 axial; C4 on C3 equatorial; C6 on C11 axial; Br13 on C12 equatorial	1.88